Enthalpies of isomers of C4H7NO4 (calculated, gas phase, 298.15 K, ±0.008 eV)

isomer	ΔH relative to the lowest isomer listed (eV)
COC/C(O)=C/[N+](=O)[O-]	0.000
COC/C(O)=C\[N+](=O)[O-]	0.216